# Isomers of C9H7F2NO3, calculated (isolated molecules, 298.15 K, ±0.2 kcal/mol)

isomer: enthalpy above the lowest of these (kcal/mol)
O=C1NC(=O)[C@@H](C(F)F)[C@H]1c1ccco1: 3.6
O=C1NC(=O)[C@@H](C(F)F)[C@@H]1c1ccco1: 0.0